Proton affinities (computed, gas phase, 298.15 K, machine-learned potential, ±2 kJ/mol)

CC(C)c1ncccc1Cl:

ion formed,atom,proton affinity (kJ/mol)
CC(C)c1[nH+]cccc1Cl,N,938.1

CC(C)c1ncccc1F:

ion formed,atom,proton affinity (kJ/mol)
CC(C)c1[nH+]cccc1F,N,931.1

CC(C)c1ncccc1N:

ion formed,atom,proton affinity (kJ/mol)
CC(C)c1[nH+]cccc1N,N,978.0
CC(C)c1ncccc1[NH3+],N,872.0

CC(C)c1ncccc1N(C)C:

ion formed,atom,proton affinity (kJ/mol)
CC(C)c1[nH+]cccc1N(C)C,N,976.8
CC(C)c1ncccc1[NH+](C)C,N,938.7

CCc1cccnc1-c1ccccc1:

ion formed,atom,proton affinity (kJ/mol)
CCc1ccc[nH+]c1-c1ccccc1,N,973.9

CCc1cccnc1C:

ion formed,atom,proton affinity (kJ/mol)
CCc1ccc[nH+]c1C,N,963.8

CCc1cccnc1C(C)(C)C:

ion formed,atom,proton affinity (kJ/mol)
CCc1ccc[nH+]c1C(C)(C)C,N,978.9

CCc1cccnc1C=O:

ion formed,atom,proton affinity (kJ/mol)
CCc1ccc[nH+]c1C=O,N,930.3
CCc1cccnc1C=[OH+],O,860.1

CCc1cccnc1CN:

ion formed,atom,proton affinity (kJ/mol)
CCc1ccc[nH+]c1CN,N,996.1
CCc1cccnc1C[NH3+],N,966.7

CCc1cccnc1CO:

ion formed,atom,proton affinity (kJ/mol)
CCc1ccc[nH+]c1CO,N,966.5

CCc1cccnc1Cl:

ion formed,atom,proton affinity (kJ/mol)
CCc1ccc[nH+]c1Cl,N,919.8

CCc1cccnc1N:

ion formed,atom,proton affinity (kJ/mol)
CCc1ccc[nH+]c1N,N,963.9
CCc1cccnc1[NH3+],N,884.6